Geometry, calculated (isolated molecules, Å, at the energy minimum):

**C#COC[C@@]1(/N=C\c2ccnc(C)c2)[C@@H](CC)O[C@@H]2OCO[C@@H]21, C17H20N2O4**

Rotational constants (GHz): 0.407, 0.204, 0.182

43
C17H20N2O4
C -0.962 3.557 1.911
C -1.091 2.381 2.134
O -1.195 1.111 2.397
C -1.985 0.358 1.447
C -1.134 -0.319 0.376
N -0.469 -1.459 0.973
C 0.762 -1.532 1.282
C 1.878 -0.551 1.191
C 1.916 0.625 1.930
C 3.038 1.439 1.814
N 4.083 1.164 1.037
C 4.056 0.019 0.338
C 5.243 -0.253 -0.535
C 2.984 -0.864 0.405
C -2.094 -0.849 -0.715
C -3.341 -1.572 -0.262
C -4.094 -2.180 -1.437
O -2.462 0.322 -1.448
C -1.396 1.247 -1.442
O -0.719 1.314 -2.664
C 0.179 0.236 -2.657
O 0.593 0.058 -1.315
C -0.349 0.702 -0.462
H -0.860 4.598 1.738
H -2.484 -0.405 2.037
H -2.719 1.024 0.997
H 1.068 -2.500 1.680
H 1.105 0.899 2.585
H 3.094 2.362 2.378
H 5.197 -1.248 -0.972
H 5.287 0.480 -1.339
H 6.160 -0.158 0.043
H 2.999 -1.776 -0.178
H -1.505 -1.524 -1.348
H -3.991 -0.876 0.269
H -3.036 -2.350 0.439
H -4.392 -1.409 -2.145
H -3.469 -2.900 -1.965
H -4.990 -2.698 -1.099
H -1.789 2.237 -1.236
H 1.039 0.489 -3.271
H -0.309 -0.674 -3.021
H 0.153 1.476 0.111

**C#COC[C@@]1(/N=C\c2ccnc(C)c2)[C@H](CC)O[C@@H]2OCO[C@H]21, C17H20N2O4**

Rotational constants (GHz): 0.318, 0.234, 0.186

43
C17H20N2O4
C 5.105 -0.842 -1.145
C 3.925 -0.666 -0.985
O 2.649 -0.460 -0.829
C 2.000 -1.473 -0.038
C 0.514 -1.171 -0.003
N 0.043 -1.262 -1.373
C -0.270 -0.252 -2.079
C -0.269 1.200 -1.740
C 0.882 1.969 -1.846
C 0.794 3.324 -1.546
N -0.327 3.934 -1.163
C -1.442 3.195 -1.079
C -2.685 3.915 -0.650
C -1.453 1.835 -1.372
C -0.198 -2.324 0.876
C -1.325 -3.061 0.195
C -1.936 -4.113 1.110
O -0.715 -1.716 2.089
C 0.132 -0.616 2.239
O -0.268 0.443 3.055
C 0.127 1.622 2.313
O 0.795 1.210 1.125
C 0.116 -0.002 0.879
H 6.144 -0.981 -1.296
H 2.436 -1.468 0.960
H 2.164 -2.444 -0.508
H -0.594 -0.483 -3.094
H 1.826 1.527 -2.123
H 1.675 3.949 -1.608
H -2.897 4.732 -1.338
H -3.544 3.247 -0.620
H -2.542 4.351 0.337
H -2.376 1.274 -1.297
H 0.581 -3.039 1.172
H -2.081 -2.336 -0.113
H -0.936 -3.516 -0.713
H -2.740 -4.642 0.601
H -1.188 -4.848 1.410
H -2.340 -3.658 2.012
H 1.126 -0.960 2.553
H -0.781 2.177 2.063
H 0.815 2.221 2.903
H -0.941 0.206 0.668